# Conformers, calculated (isolated molecules, atoms numbered as in the SMILES, hydrogens last, ±0.004 eV)

## CC(C)CC(=O)c1ccncc1

conformer: shape | ΔE (eV)
- 1: C1-C2-C4-C5 -70°; C2-C4-C5-O6 -10°; C4-C5-C7-C8 5° | 0.000
- 2: C1-C2-C4-C5 -174°; C2-C4-C5-O6 -104°; C4-C5-C7-C8 -171° | 0.016
- 3: C1-C2-C4-C5 173°; C2-C4-C5-O6 -67°; C4-C5-C7-C8 -11° | 0.044
- 4: C1-C2-C4-C5 64°; C2-C4-C5-O6 0°; C4-C5-C7-C8 -180° | 0.066

## CCC(=O)B(O)O

- 1: C1-C2-C3-O4 -109°; C2-C3-B5-O6 3°; C3-B5-O6-H13 179°; C3-B5-O7-H14 0°; hydrogen bond O7-H···O4 2.25 Å | 0.000
- 2: C1-C2-C3-O4 -104°; C2-C3-B5-O6 4°; C3-B5-O6-H13 0°; C3-B5-O7-H14 0°; hydrogen bond O7-H···O4 2.23 Å | 0.140
- 3: C1-C2-C3-O4 106°; C2-C3-B5-O6 167°; C3-B5-O6-H13 179°; C3-B5-O7-H14 -179° | 0.343

## CCC(=O)CC(=O)O

- 1: C1-C2-C3-O4 1°; C2-C3-C5-C6 -180°; C3-C5-C6-O7 -179°; C5-C6-O8-H16 0°; hydrogen bond O8-H···O4 1.72 Å | 0.000
- 2: C1-C2-C3-O4 -96°; C2-C3-C5-C6 -157°; C3-C5-C6-O7 161°; C5-C6-O8-H16 7°; hydrogen bond O8-H···O4 1.74 Å | 0.033
- 3: C1-C2-C3-O4 6°; C2-C3-C5-C6 -172°; C3-C5-C6-O7 -100°; C5-C6-O8-H16 -176° | 0.034
- 4: C1-C2-C3-O4 0°; C2-C3-C5-C6 -48°; C3-C5-C6-O7 110°; C5-C6-O8-H16 179° | 0.042
- 5: C1-C2-C3-O4 137°; C2-C3-C5-C6 -56°; C3-C5-C6-O7 -4°; C5-C6-O8-H16 178° | 0.071

## CCC(=O)CC1CCC1

- 1: C1-C2-C3-O4 6°; C2-C3-C5-C6 -169°; C3-C5-C6-C7 174° | 0.000
- 2: C1-C2-C3-O4 0°; C2-C3-C5-C6 -177°; C3-C5-C6-C7 70° | 0.001
- 3: C1-C2-C3-O4 -1°; C2-C3-C5-C6 -106°; C3-C5-C6-C7 70° | 0.021
- 4: C1-C2-C3-O4 -5°; C2-C3-C5-C6 -83°; C3-C5-C6-C7 -63° | 0.025
- 5: C1-C2-C3-O4 3°; C2-C3-C5-C6 -173°; C3-C5-C6-C7 172° | 0.035

## CCC(=O)CCC#N

- 1: C1-C2-C3-O4 1°; C2-C3-C5-C6 -180°; C3-C5-C6-C7 179° | 0.000
- 2: C1-C2-C3-O4 6°; C2-C3-C5-C6 -161°; C3-C5-C6-C7 70° | 0.027
- 3: C1-C2-C3-O4 -87°; C2-C3-C5-C6 -173°; C3-C5-C6-C7 180° | 0.046
- 4: C1-C2-C3-O4 -94°; C2-C3-C5-C6 -155°; C3-C5-C6-C7 71° | 0.067
- 5: C1-C2-C3-O4 124°; C2-C3-C5-C6 -162°; C3-C5-C6-C7 71° | 0.084

## CCC(=O)COC(F)(F)F

- 1: C1-C2-C3-O4 0°; C2-C3-C5-O6 0°; C3-C5-O6-C7 179°; C5-O6-C7-F8 -60° | 0.000
- 2: C1-C2-C3-O4 3°; C2-C3-C5-O6 -12°; C3-C5-O6-C7 -99°; C5-O6-C7-F8 -66° | 0.011
- 3: C1-C2-C3-O4 108°; C2-C3-C5-O6 -22°; C3-C5-O6-C7 169°; C5-O6-C7-F8 58° | 0.044
- 4: C1-C2-C3-O4 -109°; C2-C3-C5-O6 23°; C3-C5-O6-C7 -162°; C5-O6-C7-F8 64° | 0.045
- 5: C1-C2-C3-O4 -2°; C2-C3-C5-O6 178°; C3-C5-O6-C7 -95°; C5-O6-C7-F8 -68° | 0.075